# Proton affinities, computed (gas phase, 298.15 K, machine-learned potential, ±3 kJ/mol)

## CCOC(NC1CSCCC1SC)c1cnoc1

ion formed: atom | proton affinity (kJ/mol)
CCOC([NH2+]C1CSCCC1SC)c1cnoc1: N | 954.8
CCOC(NC1CSCCC1SC)c1c[nH+]oc1: N | 888.8
CCOC(NC1CSCCC1[SH+]C)c1cnoc1: S | 854.0
CCOC(NC1C[SH+]CCC1SC)c1cnoc1: S | 845.4

## CCOC(NO)c1nc(C#N)nc(Oc2cc(F)ncc2O)n1

CCOC(NO)c1nc(C#N)nc(Oc2cc(F)[nH+]cc2O)n1: N | 890.6
CCOC(NO)c1nc(Oc2cc(F)ncc2O)nc(C#N)[nH+]1: N | 883.6
CCOC(NO)c1nc(C#N)nc(Oc2cc(F)ncc2O)[nH+]1: N | 882.6
CCOC([NH2+]O)c1nc(C#N)nc(Oc2cc(F)ncc2O)n1: N | 876.8
CC[OH+]C(NO)c1nc(C#N)nc(Oc2cc(F)ncc2O)n1: O | 833.5
CCOC(NO)c1nc(C#N)[nH+]c(Oc2cc(F)ncc2O)n1: N | 824.8
CCOC(NO)c1nc(C#[NH+])nc(Oc2cc(F)ncc2O)n1: N | 757.3
CCOC(NO)c1nc(C#N)nc([OH+]c2cc(F)ncc2O)n1: O | 704.9

## CCOC(O)C1(N)CCCCC1(CO)S(C)(=O)=O

CCOC(O)C1([NH3+])CCCCC1(CO)S(C)(=O)=O: N | 979.6

## CCOC(OC1(C#N)CC1N(C)C)B(O)O

CCOC(OC1(C#N)CC1[NH+](C)C)B(O)O: N | 936.9
CCOC(OC1(C#[NH+])CC1N(C)C)B(O)O: N | 830.3
CC[OH+]C(OC1(C#N)CC1N(C)C)B(O)O: O | 814.0
CCOC(OC1(C#N)CC1N(C)C)B(O)[OH2+]: O | 801.6

## CCOC(OC1CCCCC1)[N+](=O)[O-]

CCOC([OH+]C1CCCCC1)[N+](=O)[O-]: O | 808.8
CC[OH+]C(OC1CCCCC1)[N+](=O)[O-]: O | 800.0

## CCOC(Oc1n[nH]c(COC#N)n1)C1CCNC1

CCOC(Oc1n[nH]c(COC#N)n1)C1CC[NH2+]C1: N | 1009.3
CCOC(Oc1nc(COC#N)[nH][nH+]1)C1CCNC1: N | 903.4
CCOC(Oc1n[nH]c(COC#N)[nH+]1)C1CCNC1: N | 899.6

## CCOC1(B(O)O)CC(CBr)CC(C(F)(F)F)C1

CC[OH+]C1(B(O)O)CC(CBr)CC(C(F)(F)F)C1: O | 823.7
CCOC1(B(O)[OH2+])CC(CBr)CC(C(F)(F)F)C1: O | 764.8